Computed positions (Å) and forces (eV/Å, ±0.009), distorted molecules. Atoms in the order of the SMILES, hydrogens last

# CC#C[C@H](Cl)CCC=O

Energy above the relaxed shape: 3.668 eV

atom x y z Fx Fy Fz
C1 -3.874 -1.142 -0.056 3.044 1.624 -6.179
C2 -2.418 -0.527 0.000 -0.497 0.897 -0.121
C3 -1.384 0.154 -0.047 -2.904 -2.267 1.193
C4 -0.102 0.731 0.197 -2.175 -3.505 -14.603
Cl5 -0.018 2.252 -0.591 -0.061 2.361 -0.682
C6 1.039 -0.184 -0.591 1.336 0.085 11.030
C7 2.424 0.402 -0.429 2.429 -0.192 -0.438
C8 3.033 0.476 1.008 -5.196 -2.567 -1.371
O9 2.324 0.038 1.912 1.833 0.956 -0.090
H10 -4.136 -1.482 0.885 -0.902 -0.681 1.505
H11 -4.547 -0.299 -0.596 1.294 -2.096 1.772
H12 -3.716 -2.004 -0.934 -0.897 1.890 2.675
H13 0.224 0.810 1.002 4.253 1.176 13.136
H14 0.807 -0.343 -1.484 -2.113 -1.282 -7.412
H15 1.071 -1.186 0.067 -0.320 1.904 -1.702
H16 3.154 -0.255 -1.051 -0.940 1.138 0.894
H17 2.550 1.432 -0.792 -0.250 -0.277 -0.392
H18 4.003 0.844 1.042 2.065 0.836 0.787

# C[Si](C)(C)C[C@H](CO)S(C)(=O)=O

Energy above the relaxed shape: 4.871 eV

atom x y z Fx Fy Fz
C1 1.835 1.188 -1.350 4.460 6.304 3.768
Si2 0.301 1.726 -0.540 1.625 0.263 2.581
C3 0.705 3.289 0.437 3.006 0.752 -2.348
C4 -0.991 2.070 -1.702 -0.363 3.298 -1.977
C5 -0.140 0.417 0.815 -0.210 1.319 1.963
C6 0.053 -1.014 0.370 0.650 -0.171 1.727
C7 -0.725 -1.414 -0.757 -3.212 5.110 -5.821
O8 -2.267 -0.962 -0.825 3.539 -1.351 1.307
S9 -0.324 -2.055 1.777 -12.216 -7.792 -13.552
C10 0.280 -3.776 1.307 0.599 1.694 0.392
O11 -1.904 -2.212 1.685 5.166 0.463 0.829
O12 0.272 -1.488 2.763 7.076 5.610 12.993
H13 1.832 0.456 -1.953 -0.234 -5.694 -4.398
H14 2.381 2.034 -1.944 -1.550 -0.940 0.645
H15 2.766 1.050 -0.645 -2.021 -0.227 -0.635
H16 -0.141 3.509 0.924 -3.367 1.002 2.048
H17 0.926 4.242 -0.186 -0.220 -1.695 0.692
H18 1.482 3.234 1.212 -0.040 -0.306 -0.414
H19 -0.685 3.045 -2.361 -0.490 -2.414 1.327
H20 -1.875 2.421 -1.176 -0.334 -0.332 -0.049
H21 -1.197 1.242 -2.342 -0.474 -0.365 -0.528
H22 0.489 0.620 1.806 -1.056 -0.341 -2.286
H23 -1.213 0.548 1.164 1.079 -0.089 -0.551
H24 1.098 -1.190 0.148 0.445 -0.111 -0.091
H25 -0.751 -2.358 -1.133 0.281 -2.966 -0.234
H26 -0.439 -0.776 -1.700 0.230 -1.185 1.698
H27 -2.354 -1.480 -0.015 -1.828 0.137 0.601
H28 -0.403 -4.178 0.511 1.380 0.810 0.157
H29 1.426 -3.621 1.237 -1.975 -0.760 -0.635
H30 0.065 -4.423 2.135 0.050 -0.025 0.789

# C=C(C)C/N=C(\CC(=C)C)OC

Energy above the relaxed shape: 1.854 eV

atom x y z Fx Fy Fz
C1 -0.529 2.755 0.702 -0.004 0.000 -0.025
C2 -0.381 1.767 1.585 0.006 -0.020 -0.006
C3 -1.075 1.761 2.914 -0.032 -0.008 -0.026
C4 0.490 0.562 1.336 0.191 -0.017 0.092
N5 1.259 0.620 0.111 0.826 1.022 0.234
C6 0.745 0.130 -0.938 1.746 0.179 1.967
C7 -0.499 -0.572 -0.795 -2.799 0.547 -8.336
C8 -0.608 -2.006 -0.792 0.596 -1.367 1.786
C9 0.458 -2.669 -0.341 0.159 -0.833 -0.051
C10 -1.929 -2.676 -1.024 -0.040 0.312 -0.062
O11 1.419 0.145 -2.106 -0.731 -0.322 0.011
C12 2.729 0.704 -2.049 -0.001 0.056 0.075
H13 -0.007 2.746 -0.244 -0.001 0.005 0.007
H14 -1.169 3.599 0.921 0.003 -0.008 0.003
H15 -1.709 2.638 3.032 0.005 -0.005 -0.002
H16 -1.695 0.869 3.026 0.009 0.011 0.000
H17 -0.349 1.749 3.727 0.021 -0.005 0.025
H18 1.196 0.483 2.167 0.021 0.014 -0.010
H19 -0.139 -0.335 1.395 0.016 0.013 0.090
H20 -0.914 -0.387 -2.140 0.760 -0.316 2.908
H21 -1.328 -0.021 -0.477 -0.896 0.793 1.408
H22 0.399 -3.727 -0.130 0.155 -0.109 -0.243
H23 1.406 -2.176 -0.174 -0.067 0.024 0.157
H24 -2.710 -2.208 -0.421 0.019 -0.016 -0.018
H25 -1.885 -3.734 -0.774 0.062 0.038 0.004
H26 -2.232 -2.578 -2.068 0.016 0.026 -0.008
H27 3.122 0.622 -3.057 -0.044 -0.015 0.011
H28 3.348 0.151 -1.346 -0.001 -0.006 0.007
H29 2.689 1.743 -1.732 0.005 0.005 0.003

# C[S@](=O)[C@@H]1C=C[C@@H](c2ccccc2)C=C1

Energy above the relaxed shape: 2.080 eV

atom x y z Fx Fy Fz
C1 0.982 -0.320 -3.773 -1.358 2.417 -2.258
S2 2.556 -0.665 -3.017 -0.804 -0.836 -0.128
O3 2.731 -2.118 -3.318 0.487 0.350 0.269
C4 1.986 -0.580 -1.193 -3.082 1.286 -2.650
C5 0.840 -1.521 -1.087 -0.012 -1.930 0.933
C6 -0.361 -1.182 -0.592 0.899 1.977 0.850
C7 -0.619 0.309 -0.161 1.996 -1.776 1.849
C8 -1.075 0.463 1.302 3.732 -2.583 -0.746
C9 -2.334 0.841 1.557 -0.750 0.765 3.352
C10 -2.693 0.953 2.925 -2.363 0.347 -0.273
C11 -1.863 0.538 3.939 -0.647 1.025 0.547
C12 -0.625 0.075 3.663 5.263 -1.523 -0.824
C13 -0.133 -0.005 2.318 -6.872 2.681 1.451
C14 0.456 1.291 -0.452 4.462 -3.611 -1.077
C15 1.742 0.835 -0.838 -3.022 1.486 0.300
H16 0.604 0.748 -3.527 0.687 -1.672 -0.040
H17 0.160 -1.045 -3.567 1.025 0.340 0.054
H18 1.156 -0.251 -4.934 -0.126 -0.457 2.198
H19 2.841 -0.916 -0.798 3.088 -1.551 1.813
H20 1.082 -2.610 -1.295 -0.370 1.509 0.021
H21 -1.168 -1.868 -0.344 0.261 -0.005 -0.371
H22 -1.409 0.575 -0.705 -3.492 1.262 -2.292
H23 -3.007 1.178 0.832 -0.786 0.272 -1.145
H24 -3.720 1.335 3.217 1.389 -0.434 -0.549
H25 -2.073 0.733 4.972 -0.593 -0.137 0.259
H26 0.168 -0.192 4.485 -1.949 0.434 -1.399
H27 0.731 -0.376 2.006 3.724 -1.418 -0.865
H28 0.340 2.271 -0.152 -0.411 1.949 0.331
H29 2.557 1.536 -1.062 -0.379 -0.169 0.390